Bond dissociation enthalpy by substituent, calculated (isolated molecules, 298.15 K, machine-learned potential, ±0.6 kcal/mol)

substituent: molecule, product, bond dissociation enthalpy (kcal/mol)
- dimethylamino: CN(C)c1ccc2cc(C#N)oc2c1, CN(C)c1c[c]c2cc(C#N)oc2c1 + [H], 113.5
- isopropyl: CC(C)c1ccc2cc(C#N)oc2c1, CC(C)c1c[c]c2cc(C#N)oc2c1 + [H], 113.7
- benzyl: N#Cc1cc2ccc(Cc3ccccc3)cc2o1, N#Cc1cc2[c]cc(Cc3ccccc3)cc2o1 + [H], 113.7
- amino: N#Cc1cc2ccc(N)cc2o1, N#Cc1cc2[c]cc(N)cc2o1 + [H], 113.8
- acetyl: CC(=O)c1ccc2cc(C#N)oc2c1, CC(=O)c1c[c]c2cc(C#N)oc2c1 + [H], 113.9
- bromo: N#Cc1cc2ccc(Br)cc2o1, N#Cc1cc2[c]cc(Br)cc2o1 + [H], 114.1
- ethynyl: C#Cc1ccc2cc(C#N)oc2c1, C#Cc1c[c]c2cc(C#N)oc2c1 + [H], 114.2
- carboxy: N#Cc1cc2ccc(C(=O)O)cc2o1, N#Cc1cc2[c]cc(C(=O)O)cc2o1 + [H], 114.3

- benzyl: NCOC(=O)C(N)Cc1ccccc1, [NH]C(Cc1ccccc1)C(=O)OCN + [H], 100.3
- phenyl: NCOC(=O)C(N)c1ccccc1, [NH]C(C(=O)OCN)c1ccccc1 + [H], 101.2
- formyl: NCOC(=O)C(N)C=O, [NH]C(C=O)C(=O)OCN + [H], 102.5
- methoxy: COC(N)C(=O)OCN, COC([NH])C(=O)OCN + [H], 103.4
- trifluoromethyl: NCOC(=O)C(N)C(F)(F)F, [NH]C(C(=O)OCN)C(F)(F)F + [H], 104.5
- dimethylamino: CN(C)C(N)C(=O)OCN, CN(C)C([NH])C(=O)OCN + [H], 104.7
- nitro: NCOC(=O)C(N)[N+](=O)[O-], [NH]C(C(=O)OCN)[N+](=O)[O-] + [H], 105.3
- fluoro: NCOC(=O)C(N)F, [NH]C(F)C(=O)OCN + [H], 106.4

- acetyl: CC(=O)CC(C)c1ccccc1, C[C](CC(C)=O)c1ccccc1 + [H], 87.0
- formyl: CC(CC=O)c1ccccc1, C[C](CC=O)c1ccccc1 + [H], 87.1
- benzyl: CC(CCc1ccccc1)c1ccccc1, C[C](CCc1ccccc1)c1ccccc1 + [H], 87.2
- ethyl: CCCC(C)c1ccccc1, CCC[C](C)c1ccccc1 + [H], 87.3
- methyl: CCC(C)c1ccccc1, CC[C](C)c1ccccc1 + [H], 87.4
- methoxycarbonyl: COC(=O)CC(C)c1ccccc1, COC(=O)C[C](C)c1ccccc1 + [H], 87.8
- methoxy: COCC(C)c1ccccc1, COC[C](C)c1ccccc1 + [H], 88.4
- cyano: CC(CC#N)c1ccccc1, C[C](CC#N)c1ccccc1 + [H], 88.9